Distorted molecules: calculated positions (Å) and forces (eV/Å, ±0.009); atoms in the order of the SMILES, hydrogens last

Cc1ccc(C[C@H](CC#N)CC=O)cc1:

Energy above the relaxed shape: 3.39 eV

Positions:
C1 0.10 -1.53 4.47
C2 0.40 -1.13 2.91
C3 0.77 0.19 2.72
C4 1.09 0.57 1.38
C5 0.73 -0.36 0.30
C6 1.05 0.12 -1.07
C7 -0.13 0.94 -1.61
C8 -1.53 0.27 -1.35
C9 -1.65 -0.88 -2.12
N10 -1.67 -1.85 -2.69
C11 0.11 1.49 -2.99
C12 -0.75 2.49 -3.48
O13 -1.61 3.18 -2.88
C14 0.38 -1.64 0.67
C15 0.19 -2.01 2.03
H16 0.82 -1.01 5.21
H17 -0.86 -1.27 4.75
H18 0.42 -2.55 4.59
H19 1.02 0.94 3.39
H20 1.34 1.63 1.06
H21 1.07 -0.79 -1.69
H22 1.89 0.57 -1.22
H23 -0.16 1.94 -0.94
H24 -1.66 0.10 -0.34
H25 -2.27 1.05 -1.78
H26 -0.02 0.57 -3.70
H27 1.04 1.67 -3.11
H28 -0.62 2.72 -4.64
H29 0.21 -2.35 -0.17
H30 -0.12 -3.04 2.19

Forces:
C1 4.19 1.07 -1.31
C2 -0.33 2.91 9.32
C3 1.64 0.94 -4.85
C4 -2.24 -0.87 -0.64
C5 2.52 2.16 2.92
C6 -6.14 -4.18 -0.74
C7 -0.17 3.05 2.93
C8 0.18 4.59 -2.57
C9 0.01 1.33 1.38
N10 -0.14 -3.92 -2.56
C11 -5.44 -6.27 0.60
C12 -3.16 4.53 -2.44
O13 2.03 -2.04 -0.86
C14 -0.49 -0.93 -1.74
C15 -0.76 -3.93 -6.05
H16 -1.10 -0.30 -1.38
H17 -1.86 -0.02 0.45
H18 -0.77 -0.53 0.05
H19 -0.03 0.62 2.02
H20 -0.01 -1.28 0.78
H21 0.19 0.17 -0.20
H22 4.81 2.75 -0.23
H23 -0.13 -2.11 -1.07
H24 -0.42 -0.27 1.82
H25 0.92 -1.26 1.18
H26 0.07 1.49 0.70
H27 6.56 1.85 -0.89
H28 -0.15 -0.40 1.92
H29 0.09 0.43 1.04
H30 0.13 0.40 0.42

O=[N+]([O-])/C=C/C=C/c1ccc([N+](=O)[O-])cc1:

Energy above the relaxed shape: 8.66 eV

Positions:
O1 -1.92 0.34 -5.48
N2 -2.23 -0.66 -4.84
O3 -3.30 -1.46 -5.17
C4 -1.97 -1.03 -3.54
C5 -1.19 -0.14 -2.88
C6 -0.76 -0.16 -1.48
C7 0.07 0.51 -0.79
C8 0.46 0.30 0.49
C9 -0.05 -0.74 1.35
C10 0.47 -0.55 2.72
C11 1.33 0.24 3.02
N12 1.85 -0.06 4.62
O13 2.56 1.09 4.87
O14 1.17 -0.60 5.23
C15 1.91 1.24 2.42
C16 1.28 1.25 1.04
H17 -2.58 -1.75 -3.12
H18 -0.63 0.86 -3.51
H19 -1.18 -1.00 -0.89
H20 0.39 1.14 -1.47
H21 -0.70 -1.35 1.02
H22 0.22 -1.37 3.58
H23 2.63 1.91 2.58
H24 1.86 2.05 0.55

Forces:
O1 0.48 -1.83 1.13
N2 -6.33 -1.51 -3.32
O3 3.25 2.31 -0.45
C4 3.50 3.64 1.97
C5 2.92 3.15 -0.35
C6 -5.01 -5.84 -1.09
C7 -0.44 -0.23 -1.26
C8 -0.28 -1.11 3.90
C9 6.35 7.25 3.73
C10 -10.00 -11.70 -3.47
C11 8.13 3.73 7.14
N12 9.10 14.33 -11.34
O13 -1.04 -4.04 0.98
O14 -8.58 -8.93 10.49
C15 -3.81 -0.40 -6.99
C16 4.63 2.24 3.38
H17 -0.69 -1.47 0.48
H18 -1.98 -3.23 1.48
H19 -0.40 0.09 -0.70
H20 3.15 4.62 -2.07
H21 -4.38 -4.59 -1.67
H22 0.19 1.90 -2.27
H23 2.44 2.05 1.26
H24 -1.22 -0.46 -0.98

O=C(O)[C@H]1C[C@@H]1/C=C\c1ccc(C(F)(F)F)cc1:

Energy above the relaxed shape: 0.29 eV

Positions:
O1 -3.31 -1.40 -0.82
C2 -2.71 -2.31 -0.32
O3 -3.16 -2.98 0.76
C4 -1.40 -2.82 -0.77
C5 -1.08 -2.67 -2.24
C6 -0.41 -1.76 -1.26
C7 1.01 -1.94 -0.95
C8 1.82 -1.05 -0.36
C9 1.45 0.28 0.16
C10 2.43 1.32 -0.01
C11 2.04 2.60 0.50
C12 0.81 2.83 1.12
C13 0.50 4.21 1.61
F14 0.49 5.09 0.61
F15 1.42 4.64 2.49
F16 -0.69 4.27 2.22
C17 -0.09 1.78 1.28
C18 0.23 0.52 0.81
H19 -4.01 -2.57 0.99
H20 -1.00 -3.66 -0.24
H21 -0.48 -3.46 -2.68
H22 -1.86 -2.25 -2.85
H23 -0.81 -0.75 -1.23
H24 1.45 -2.89 -1.26
H25 2.87 -1.31 -0.27
H26 3.30 1.16 -0.46
H27 2.74 3.42 0.38
H28 -1.03 1.95 1.78
H29 -0.46 -0.30 0.97

Forces:
O1 0.01 -0.02 0.02
C2 -0.01 0.01 0.00
O3 0.00 0.02 -0.02
C4 -0.01 0.01 0.00
C5 0.01 -0.03 -0.02
C6 0.01 -0.01 0.00
C7 0.05 -0.02 0.01
C8 -0.17 -0.13 0.01
C9 1.49 0.53 -0.50
C10 -6.12 1.27 3.13
C11 1.11 -1.09 -0.79
C12 0.12 -0.25 -0.14
C13 0.07 0.03 0.00
F14 0.00 0.00 0.00
F15 -0.01 0.00 0.00
F16 0.01 -0.02 -0.01
C17 0.01 -0.03 0.00
C18 0.21 0.20 -0.06
H19 0.00 -0.01 0.00
H20 0.01 -0.01 0.01
H21 -0.01 0.02 0.01
H22 -0.01 0.01 0.00
H23 0.00 0.01 0.00
H24 -0.01 0.01 -0.01
H25 0.00 -0.01 0.00
H26 3.30 -0.60 -1.68
H27 -0.07 0.13 0.06
H28 -0.02 0.01 0.01
H29 0.05 -0.01 -0.03

CO[C@](O)(CCl)c1ccco1:

Energy above the relaxed shape: 0.84 eV

Positions:
C1 1.11 1.96 0.45
O2 1.62 0.66 0.25
C3 0.68 -0.29 0.55
O4 0.28 -0.15 1.94
C5 1.39 -1.65 0.35
Cl6 2.76 -1.98 1.47
C7 -0.62 -0.19 -0.24
C8 -1.91 -0.12 0.09
C9 -2.56 -0.01 -1.14
C10 -1.61 -0.07 -2.09
O11 -0.27 -0.17 -1.57
H12 0.37 2.25 -0.31
H13 2.00 2.57 0.28
H14 0.82 2.09 1.44
H15 1.01 -0.48 2.47
H16 0.66 -2.46 0.45
H17 1.76 -1.68 -0.65
H18 -2.28 -0.16 1.07
H19 -3.59 0.08 -1.36
H20 -1.67 -0.02 -3.21

Forces:
C1 1.93 1.00 -2.36
O2 -0.30 -0.11 -0.61
C3 -0.23 -1.01 2.75
O4 -0.27 -0.30 -0.85
C5 -0.99 -0.14 0.16
Cl6 -0.63 0.36 -0.31
C7 4.45 -0.44 0.73
C8 0.72 -0.02 0.30
C9 -0.02 -0.16 -1.25
C10 1.74 0.19 -3.33
O11 -4.86 0.28 0.48
H12 -0.07 -0.30 0.45
H13 -0.32 0.19 0.07
H14 -1.04 0.28 1.81
H15 0.17 -0.03 -0.04
H16 0.25 0.17 0.24
H17 0.52 -0.02 -0.69
H18 -0.39 0.06 0.90
H19 -0.77 0.06 -0.05
H20 0.09 -0.08 1.64

SC[C@H](Br)c1ccc(Cl)cc1:

Energy above the relaxed shape: 0.53 eV

Positions:
S1 -2.82 -0.82 0.82
C2 -1.49 -0.41 1.97
C3 -0.14 -0.92 1.48
Br4 1.16 -0.63 2.93
C5 0.34 -0.26 0.22
C6 0.59 -1.04 -0.91
C7 0.99 -0.45 -2.10
C8 1.13 0.93 -2.16
Cl9 1.63 1.67 -3.64
C10 0.89 1.72 -1.04
C11 0.50 1.12 0.14
H12 -2.39 -0.05 -0.19
H13 -1.46 0.66 2.15
H14 -1.80 -1.00 3.09
H15 -0.18 -2.00 1.36
H16 0.47 -2.11 -0.86
H17 1.18 -1.05 -2.98
H18 1.02 2.79 -1.11
H19 0.33 1.74 1.02

Forces:
S1 0.00 -0.05 0.14
C2 -0.90 -1.64 2.93
C3 -0.03 -0.11 0.20
Br4 0.01 0.01 -0.02
C5 -0.03 0.04 -0.01
C6 -0.01 0.02 0.00
C7 0.00 -0.02 -0.02
C8 0.00 0.01 0.02
Cl9 0.00 0.00 0.00
C10 -0.01 -0.01 0.01
C11 0.01 -0.01 -0.01
H12 0.02 0.01 0.00
H13 -0.05 -0.07 0.17
H14 0.97 1.82 -3.42
H15 0.00 0.00 0.00
H16 0.00 -0.02 0.00
H17 0.00 0.01 0.02
H18 0.00 0.01 0.00
H19 0.00 0.01 0.00

CN(C)/C=C/N(C)CBr:

Energy above the relaxed shape: 0.33 eV

Positions:
C1 -1.21 1.58 -1.70
N2 -0.82 0.21 -1.70
C3 -1.86 -0.70 -2.08
C4 -0.03 -0.27 -0.67
C5 0.48 0.50 0.32
N6 1.41 0.00 1.29
C7 1.20 0.49 2.63
C8 1.92 -1.30 1.21
Br9 0.58 -2.77 1.70
H10 -1.79 1.80 -2.58
H11 -0.28 2.19 -1.63
H12 -1.80 1.78 -0.79
H13 -2.68 -0.69 -1.35
H14 -1.54 -1.75 -2.18
H15 -2.29 -0.39 -3.07
H16 0.13 -1.33 -0.71
H17 0.28 1.53 0.39
H18 0.31 0.02 3.05
H19 1.02 1.60 2.56
H20 2.05 0.30 3.23
H21 2.67 -1.43 1.88
H22 2.18 -1.56 0.18

Forces:
C1 1.03 0.23 1.25
N2 0.67 -1.15 -0.60
C3 -1.03 -0.34 -1.09
C4 -0.03 1.25 0.66
C5 0.57 -1.99 -0.20
N6 0.17 -0.16 -0.80
C7 -1.29 1.69 -0.55
C8 -2.57 1.17 -2.95
Br9 -0.03 -0.13 0.12
H10 -0.16 0.23 -0.40
H11 -0.67 -0.07 -0.30
H12 -0.26 0.32 -0.06
H13 -0.17 -0.01 0.08
H14 0.23 0.63 0.12
H15 0.33 -0.23 0.74
H16 0.10 -0.41 0.01
H17 -0.14 0.90 0.22
H18 -0.02 0.00 0.28
H19 0.26 -1.25 0.25
H20 0.75 -0.16 0.60
H21 2.26 -0.61 2.05
H22 -0.01 0.09 0.58